Electron affinities of radicals, computed (gas phase, 298.15 K, machine-learned potential, ±2 kJ/mol):

radical	anion	electron affinity (kJ/mol)
CO[CH]C(=O)c1cccc(F)c1	CO[CH-]C(=O)c1cccc(F)c1	184.8
CO[CH]C(=O)c1cccc(N)c1	CO[CH-]C(=O)c1cccc(N)c1	166.5
COCC(=O)c1cccc([NH])c1	COCC(=O)c1cccc([NH-])c1	197.8
CO[CH]C(=O)c1cccc(O)c1	CO[CH-]C(=O)c1cccc(O)c1	174.3
COCC(=O)c1cccc([O])c1	COCC(=O)c1cccc([O-])c1	261.6
CO[CH]C(=O)c1cccc(OC)c1	CO[CH-]C(=O)c1cccc(OC)c1	169.7
CO[CH]C(=O)c1cccc(S(C)(=O)=O)c1	CO[CH-]C(=O)c1cccc(S(C)(=O)=O)c1	204.8
[CH2]S(=O)(=O)c1cccc(C(=O)COC)c1	[CH2-]S(=O)(=O)c1cccc(C(=O)COC)c1	247.1
CO[CH]C(=O)c1ccccc1	CO[CH-]C(=O)c1ccccc1	169.5